Conformers, calculated (isolated molecules, atoms numbered as in the SMILES, hydrogens last, from a machine-learned potential, ±0.4 kJ/mol):

O=C(N[C@H]1SCCN[C@@H]2CCCCC[C@@H]21)c1ccccn1

conformer,shape,relative energy (kJ/mol)
1,O1-C2-N3-C4 4°; C2-N3-C4-S5 83°; O1-C2-C16-C17 0°,0.0
2,O1-C2-N3-C4 6°; C2-N3-C4-S5 115°; O1-C2-C16-C17 1°,4.3
3,O1-C2-N3-C4 6°; C2-N3-C4-S5 153°; O1-C2-C16-C17 2°,5.7
4,O1-C2-N3-C4 -5°; C2-N3-C4-S5 -67°; O1-C2-C16-C17 -2°,7.1
5,O1-C2-N3-C4 6°; C2-N3-C4-S5 155°; O1-C2-C16-C17 2°,9.1

CCN(C)c1ccc(C(C)(C)C)cc1/C=N\c1cnncc1F

conformer,shape,relative energy (kJ/mol)
1,C1-C2-N3-C4 -69°; C2-N3-C5-C6 -116°; C7-C8-C9-C10 -116°; C13-C14-C15-N16 40°; C15-N16-C17-C18 -123°,0.0
2,C1-C2-N3-C4 -68°; C2-N3-C5-C6 -115°; C7-C8-C9-C10 -179°; C13-C14-C15-N16 39°; C15-N16-C17-C18 -124°,0.5
3,C1-C2-N3-C4 -65°; C2-N3-C5-C6 20°; C7-C8-C9-C10 1°; C13-C14-C15-N16 36°; C15-N16-C17-C18 -121°,3.1
4,C1-C2-N3-C4 -68°; C2-N3-C5-C6 -117°; C7-C8-C9-C10 -179°; C13-C14-C15-N16 -129°; C15-N16-C17-C18 63°,7.4

C#C[C@H]1C[C@H]1OC

conformer,shape,relative energy (kJ/mol)
1,C4-C5-O6-C7 154°,0.0
2,C4-C5-O6-C7 -81°,6.3

C#C[C@H]1C[C@@H]1OC

conformer,shape,relative energy (kJ/mol)
1,C4-C5-O6-C7 -153°,0.0
2,C4-C5-O6-C7 83°,2.8